# Computed acidities (isolated molecules, 298.15 K, machine-learned potential, ±0.5 kcal/mol)

## CC(O)COP(=O)(O)O

ion formed: atom, deprotonation enthalpy (kcal/mol)
CC(O)COP(=O)([O-])O: O, 324.2

## CC(=O)C(=C(C=NO)n1nnnc1C(C)(C)C)n1nnnc1C#N

CC(=O)C(=C(C=N[O-])n1nnnc1C(C)(C)C)n1nnnc1C#N: O, 309.9
[CH2-]C(=O)C(=C(C=NO)n1nnnc1C(C)(C)C)n1nnnc1C#N: C, 328.3

## C=CCNC(=O)c1cccc(N)c1

C=CC[N-]C(=O)c1cccc(N)c1: N, 352.1
C=CCNC(=O)c1cccc([NH-])c1: N, 360.0

## C=C(C)C(CN)CS(C)(=O)=O

C=C(C)C([CH-]S(C)(=O)=O)CN: C, 363.7
C=C(C)C(CN)CS([CH2-])(=O)=O: C, 365.2
C=C(C)C(C[NH-])CS(C)(=O)=O: N, 375.0

## NCC(O)CS

NCC(O)C[S-]: S, 342.8